## Reaction energies (computed, gas phase, 298.15 K, ±0.6 kcal/mol)

reaction: reaction enthalpy (kcal/mol)
Nc1ccc(C2CC2)o1 + [H][H] → CC(C)c1ccc(N)o1: -37.4
Nc1ccc(C2CC2)o1 + [H][H] → CCCc1ccc(N)o1: -36.4
Nc1ccc(C2CC2)o1 + O[N+](=O)[O-] → Nc1cc([N+](=O)[O-])c(C2CC2)o1 + O: -30.3
Nc1ccc(C2CC2)o1 + ClCl → Nc1ccc(C2(Cl)CC2)o1 + Cl: -28.6
Nc1ccc(C=O)o1 + O → Nc1ccc(C(O)O)o1: -1.0
Nc1ccc(C=O)o1 + CN → CN=Cc1ccc(N)o1 + O: -3.9
Nc1ccc(C=O)o1 + CO → COC(O)c1ccc(N)o1: -5.3
Nc1ccc(C=O)o1 + OO → Nc1ccc(C(=O)O)o1 + O: -85.7
Nc1ccc(N)o1 + ClCl → Nc1cc(Cl)c(N)o1 + Cl: -27.7
Nc1ccc(N)o1 + O[N+](=O)[O-] → Nc1cc([N+](=O)[O-])c(N)o1 + O: -35.7